## Calculated conformers (gas phase, atoms numbered as in the SMILES, hydrogens last, from a machine-learned potential, ±0.4 kJ/mol)

### Nc1ccc([C@@H]2O[C@H]2[C@@H]2CO2)cc1

| conformer | shape | energy above the lowest (kJ/mol) |
| --- | --- | --- |
| 1 | H14-N1-C2-C3 156°; C4-C5-C6-O7 -160°; O7-C8-C9-C10 -112° | 0.0 |
| 2 | H14-N1-C2-C3 -26°; C4-C5-C6-O7 -158°; O7-C8-C9-C10 5° | 1.3 |
| 3 | H14-N1-C2-C3 -27°; C4-C5-C6-O7 -159°; O7-C8-C9-C10 132° | 1.7 |

### CC(=O)NCC(=O)C(=O)O

| conformer | shape | energy above the lowest (kJ/mol) |
| --- | --- | --- |
| 1 | C1-C2-N4-C5 -180°; C2-N4-C5-C6 180°; N4-C5-C6-O7 0°; C5-C6-C8-O9 0°; C6-C8-O10-H17 0°; hydrogen bond O10-H···O7 2.05 Å | 0.0 |
| 2 | C1-C2-N4-C5 175°; C2-N4-C5-C6 -70°; N4-C5-C6-O7 -10°; C5-C6-C8-O9 3°; C6-C8-O10-H17 0°; hydrogen bond O10-H···O7 2.05 Å | 0.6 |
| 3 | C1-C2-N4-C5 -175°; C2-N4-C5-C6 42°; N4-C5-C6-O7 -144°; C5-C6-C8-O9 12°; C6-C8-O10-H17 -2°; hydrogen bond O10-H···O7 2.06 Å | 1.0 |
| 4 | C1-C2-N4-C5 179°; C2-N4-C5-C6 -179°; N4-C5-C6-O7 0°; C5-C6-C8-O9 -1°; C6-C8-O10-H17 -180° | 7.0 |
| 5 | C1-C2-N4-C5 -175°; C2-N4-C5-C6 58°; N4-C5-C6-O7 50°; C5-C6-C8-O9 -109°; C6-C8-O10-H17 0°; hydrogen bond O10-H···O3 1.77 Å | 7.1 |

17
CC(=O)NCC(=O)C(=O)O conformer 1, 0.0 kJ/mol
C 1.07 2.95 -0.44
C 0.22 1.77 -0.87
O -0.46 1.79 -1.88
N 0.27 0.68 -0.06
C -0.49 -0.49 -0.38
C -0.27 -1.54 0.65
O 0.47 -1.41 1.61
C -1.02 -2.86 0.46
O -1.76 -3.06 -0.46
O -0.75 -3.75 1.42
H 0.42 3.81 -0.32
H 1.60 2.77 0.49
H 1.78 3.17 -1.23
H 0.84 0.66 0.77
H -0.23 -0.89 -1.36
H -1.57 -0.28 -0.44
H -0.13 -3.33 2.03

17
CC(=O)NCC(=O)C(=O)O conformer 2, 0.6 kJ/mol
C 1.10 -2.66 0.71
C 0.40 -1.56 -0.05
O 0.57 -1.35 -1.23
N -0.50 -0.83 0.68
C -1.12 0.30 0.05
C -0.15 1.45 -0.16
O 0.96 1.50 0.30
C -0.66 2.62 -1.01
O -1.78 2.66 -1.44
O 0.25 3.57 -1.19
H 2.01 -2.92 0.18
H 1.34 -2.36 1.73
H 0.45 -3.53 0.74
H -0.45 -0.86 1.68
H -1.52 0.02 -0.92
H -1.95 0.67 0.65
H 1.05 3.27 -0.72

17
CC(=O)NCC(=O)C(=O)O conformer 3, 1.0 kJ/mol
C 1.84 -0.46 -1.73
C 1.15 0.01 -0.48
O 1.00 1.20 -0.22
N 0.70 -0.94 0.38
C -0.06 -0.51 1.52
C -1.07 0.58 1.21
O -1.33 1.47 1.98
C -1.89 0.47 -0.08
O -1.93 -0.53 -0.75
O -2.58 1.57 -0.35
H 1.75 -1.54 -1.87
H 1.41 0.06 -2.58
H 2.90 -0.20 -1.66
H 0.55 -1.86 0.02
H 0.58 -0.12 2.31
H -0.61 -1.37 1.92
H -2.42 2.19 0.38

17
CC(=O)NCC(=O)C(=O)O conformer 4, 7.0 kJ/mol
C -2.48 1.61 -1.32
C -1.90 0.44 -0.57
O -2.59 -0.48 -0.15
N -0.56 0.47 -0.38
C 0.10 -0.59 0.34
C 1.57 -0.29 0.43
O 2.08 0.69 -0.04
C 2.39 -1.35 1.17
O 1.88 -2.32 1.66
O 3.69 -1.05 1.20
H -3.24 2.08 -0.70
H -1.74 2.35 -1.60
H -2.98 1.23 -2.21
H 0.01 1.23 -0.71
H -0.30 -0.71 1.35
H -0.04 -1.56 -0.14
H 4.12 -1.77 1.68

### CC(=O)[C@@H]1C=CCC[C@@H]1[S@](C)=O

| conformer | shape | energy above the lowest (kJ/mol) |
| --- | --- | --- |
| 1 | C1-C2-C4-C5 -95°; C8-C9-S10-C11 -31° | 0.0 |
| 2 | C1-C2-C4-C5 59°; C8-C9-S10-C11 170° | 1.2 |
| 3 | C1-C2-C4-C5 -40°; C8-C9-S10-C11 113° | 3.3 |
| 4 | C1-C2-C4-C5 65°; C8-C9-S10-C11 75° | 9.0 |
| 5 | C1-C2-C4-C5 -132°; C8-C9-S10-C11 64° | 10.2 |